Enthalpies of homolysis, calculated (gas phase, 298.15 K, some bonds left out, machine-learned potential, ±0.5 kcal/mol)

N#CC1CN(Cl)CCO1

| bond | radicals formed | enthalpy of homolysis (kcal/mol) |
| --- | --- | --- |
| C-C | [C]#N + ClN1C[CH]OCC1 | 112.2 |
| C-H | N#CC1CN(Cl)C[CH]O1 + [H] | 97.6 |
| C-H | N#CC1[CH]N(Cl)CCO1 + [H] | 94.9 |
| C-H | N#C[C]1CN(Cl)CCO1 + [H] | 87.7 |
| Cl-N | N#CC1C[N]CCO1 + [Cl] | 57.0 |

N#CC1CN(N)CCO1

| bond | radicals formed | enthalpy of homolysis (kcal/mol) |
| --- | --- | --- |
| C-C | [C]#N + NN1C[CH]OCC1 | 114.4 |
| C-H | N#CC1CN(N)C[CH]O1 + [H] | 98.1 |
| C-H | N#CC1CN(N)[CH]CO1 + [H] | 94.0 |
| C-H | N#CC1[CH]N(N)CCO1 + [H] | 93.6 |
| C-H | N#C[C]1CN(N)CCO1 + [H] | 88.7 |
| N-H | N#CC1CN([NH])CCO1 + [H] | 83.2 |
| N-N | N#CC1C[N]CCO1 + [NH2] | 64.8 |

N#CC1CN(c2ccccc2)CCO1

| bond | radicals formed | enthalpy of homolysis (kcal/mol) |
| --- | --- | --- |
| C-C | [C]#N + [CH]1CN(c2ccccc2)CCO1 | 114.4 |
| C-H | N#CC1CN(c2cc[c]cc2)CCO1 + [H] | 113.0 |
| C-H | N#CC1CN(c2c[c]ccc2)CCO1 + [H] | 112.1 |
| C-H | N#CC1CN(c2[c]cccc2)CCO1 + [H] | 111.7 |
| C-H | N#CC1CN(c2ccccc2)C[CH]O1 + [H] | 98.1 |
| C-N | N#CC1C[N]CCO1 + [c]1ccccc1 | 95.9 |
| C-H | N#CC1CN(c2ccccc2)[CH]CO1 + [H] | 91.6 |
| C-H | N#CC1[CH]N(c2ccccc2)CCO1 + [H] | 90.4 |
| C-H | N#C[C]1CN(c2ccccc2)CCO1 + [H] | 88.8 |

N#CN1CCOC(C(N)=O)C1

| bond | radicals formed | enthalpy of homolysis (kcal/mol) |
| --- | --- | --- |
| N-H | N#CN1CCOC(C([NH])=O)C1 + [H] | 116.5 |
| C-N | [C]#N + NC(=O)C1C[N]CCO1 | 109.4 |
| C-N | N#CN1CCOC([C]=O)C1 + [NH2] | 103.0 |
| C-H | N#CN1C[CH]OC(C(N)=O)C1 + [H] | 98.4 |
| C-H | N#CN1[CH]C(C(N)=O)OCC1 + [H] | 96.2 |
| C-H | N#CN1[CH]COC(C(N)=O)C1 + [H] | 95.7 |
| C-H | N#CN1CCO[C](C(N)=O)C1 + [H] | 90.9 |
| C-C | N#CN1C[CH]OCC1 + N[C]=O | 86.8 |

N#CN1CCOC(CN)C1

| bond | radicals formed | enthalpy of homolysis (kcal/mol) |
| --- | --- | --- |
| C-N | [C]#N + NCC1C[N]CCO1 | 109.4 |
| N-H | N#CN1CCOC(C[NH])C1 + [H] | 100.1 |
| C-H | N#CN1C[CH]OC(CN)C1 + [H] | 97.9 |
| C-H | N#CN1CCO[C](CN)C1 + [H] | 97.2 |
| C-H | N#CN1[CH]COC(CN)C1 + [H] | 95.7 |
| C-H | N#CN1[CH]C(CN)OCC1 + [H] | 95.6 |
| C-H | N#CN1CCOC([CH]N)C1 + [H] | 91.7 |
| C-N | [CH2]C1CN(C#N)CCO1 + [NH2] | 87.2 |
| C-C | N#CN1C[CH]OCC1 + [CH2]N | 83.0 |

N#CN1CCOC(O)C1

| bond | radicals formed | enthalpy of homolysis (kcal/mol) |
| --- | --- | --- |
| C-N | [C]#N + OC1C[N]CCO1 | 109.5 |
| O-H | N#CN1CCOC([O])C1 + [H] | 105.8 |
| C-O | N#CN1C[CH]OCC1 + [OH] | 99.5 |
| C-H | N#CN1C[CH]OC(O)C1 + [H] | 97.4 |
| C-H | N#CN1[CH]COC(O)C1 + [H] | 95.9 |
| C-H | N#CN1[CH]C(O)OCC1 + [H] | 95.5 |
| C-H | N#CN1CCO[C](O)C1 + [H] | 95.0 |

NC(=O)C1CN(C(=O)O)CCO1

| bond | radicals formed | enthalpy of homolysis (kcal/mol) |
| --- | --- | --- |
| N-H | [NH]C(=O)C1CN(C(=O)O)CCO1 + [H] | 116.5 |
| O-H | NC(=O)C1CN(C([O])=O)CCO1 + [H] | 109.0 |
| C-O | NC(=O)C1CN([C]=O)CCO1 + [OH] | 108.3 |
| C-N | [NH2] + O=[C]C1CN(C(=O)O)CCO1 | 103.4 |
| C-H | NC(=O)C1CN(C(=O)O)C[CH]O1 + [H] | 98.3 |
| C-N | NC(=O)C1C[N]CCO1 + O=[C]O | 96.9 |
| C-H | NC(=O)C1CN(C(=O)O)[CH]CO1 + [H] | 94.9 |
| C-H | NC(=O)C1[CH]N(C(=O)O)CCO1 + [H] | 94.9 |
| C-H | NC(=O)[C]1CN(C(=O)O)CCO1 + [H] | 90.4 |
| C-C | N[C]=O + O=C(O)N1C[CH]OCC1 | 86.9 |

NC(=O)C1CN(C2CC2)CCO1

| bond | radicals formed | enthalpy of homolysis (kcal/mol) |
| --- | --- | --- |
| N-H | [NH]C(=O)C1CN(C2CC2)CCO1 + [H] | 116.2 |
| C-H | NC(=O)C1CN(C2[CH]C2)CCO1 + [H] | 109.5 |
| C-N | [NH2] + O=[C]C1CN(C2CC2)CCO1 | 101.9 |
| C-H | NC(=O)C1CN([C]2CC2)CCO1 + [H] | 100.2 |
| C-H | NC(=O)C1CN(C2CC2)C[CH]O1 + [H] | 97.9 |
| C-H | NC(=O)C1[CH]N(C2CC2)CCO1 + [H] | 93.7 |
| C-H | NC(=O)C1CN(C2CC2)[CH]CO1 + [H] | 93.4 |
| C-N | NC(=O)C1C[N]CCO1 + [CH]1CC1 | 92.5 |
| C-C | N[C]=O + [CH]1CN(C2CC2)CCO1 | 87.3 |